# Geometry (computed, isolated molecules, Å, at the energy minimum)

## Nc1ccnc(C(=O)[C@@]23CCC[C@@H]2[C@@](Cl)(OC(F)(F)F)CCC3)c1, C16H18ClF3N2O2

42
C16H18ClF3N2O2
N -1.8416 -1.2587 -4.6817
C -0.8638 -1.1266 -3.7196
C 0.4761 -0.9324 -4.0642
C 1.4221 -0.8472 -3.0564
N 1.1444 -0.9298 -1.7529
C -0.1408 -1.1309 -1.4332
C -0.5194 -1.2516 0.0242
O -1.5813 -1.7736 0.3008
C 0.4188 -0.7443 1.1123
C 1.7120 -1.6082 1.1804
C 2.8775 -0.6154 1.3675
C 2.2347 0.7367 1.6881
C 0.9567 0.6882 0.8528
C -0.0850 1.7700 1.1024
Cl 0.7275 3.3759 0.9961
O -0.9654 1.6228 -0.0229
C -2.1356 2.2822 -0.1354
F -2.0564 3.5765 0.1495
F -3.0988 1.7737 0.6392
F -2.5308 2.1520 -1.3943
C -0.7892 1.6563 2.4412
C -1.3608 0.2563 2.6507
C -0.2865 -0.8062 2.4733
C -1.1644 -1.2408 -2.3626
H -2.7853 -1.1016 -4.3747
H -1.6395 -0.8556 -5.5793
H 0.7761 -0.8486 -5.0999
H 2.4637 -0.6982 -3.3108
H 1.8515 -2.1943 0.2768
H 1.6231 -2.2999 2.0182
H 3.4297 -0.5314 0.4320
H 3.5762 -0.9371 2.1376
H 2.8670 1.5781 1.4172
H 2.0079 0.8222 2.7518
H 1.2449 0.7735 -0.1938
H -1.5537 2.4273 2.5235
H -0.0390 1.8723 3.2029
H -1.7765 0.1966 3.6570
H -2.1772 0.0689 1.9579
H 0.4724 -0.6889 3.2509
H -0.7171 -1.7993 2.5936
H -2.1743 -1.4091 -2.0162

Rotational constants (GHz): 0.292, 0.215, 0.169

## Nc1ccnc(C(=O)[C@@]23CCC[C@H]2[C@@](Cl)(OC(F)(F)F)CCC3)c1, C16H18ClF3N2O2

42
C16H18ClF3N2O2
N -4.5868 -1.4922 1.5908
C -3.3288 -1.0474 1.9334
C -3.0793 -0.4411 3.1674
C -1.8080 0.0372 3.4367
N -0.7825 -0.0204 2.5816
C -1.0309 -0.6118 1.4071
C 0.1094 -0.7832 0.4314
O 0.1489 -1.8162 -0.2037
C 1.1985 0.2886 0.3423
C 2.3044 -0.1628 1.3209
C 3.0389 -1.2946 0.5719
C 2.8329 -1.0314 -0.9426
C 2.0175 0.2599 -0.9690
C 1.2480 0.6620 -2.2147
Cl 2.4474 0.8554 -3.5596
O 0.3785 -0.4085 -2.5471
C -0.6450 -0.2593 -3.4051
F -1.0318 -1.4681 -3.7751
F -1.7014 0.3418 -2.8367
F -0.3461 0.4410 -4.4950
C 0.5611 2.0077 -1.9881
C -0.2214 2.0651 -0.6748
C 0.6514 1.7012 0.5250
C -2.2603 -1.1406 1.0412
H -5.2110 -1.6963 2.3508
H -4.6313 -2.1608 0.8420
H -3.8646 -0.3413 3.9044
H -1.6006 0.4970 4.3945
H 2.9683 0.6903 1.4810
H 1.9109 -0.4640 2.2895
H 2.6124 -2.2591 0.8403
H 4.0928 -1.3183 0.8425
H 2.2822 -1.8438 -1.4061
H 3.7736 -0.9042 -1.4738
H 2.7251 1.0865 -0.8394
H -0.0653 2.2592 -2.8416
H 1.3626 2.7465 -1.9570
H -0.6202 3.0736 -0.5606
H -1.0825 1.3949 -0.7198
H 0.0960 1.7950 1.4536
H 1.5027 2.3867 0.5819
H -2.3657 -1.6238 0.0796

Rotational constants (GHz): 0.353, 0.178, 0.143